## Electron affinities of radicals, computed (isolated molecules, 298.15 K, ±2 kJ/mol)

radical: anion, electron affinity (kJ/mol)
CSc1ccncc1[O]: CSc1ccncc1[O-], 253